Isomers of C7H9NO2S3 (computed, gas phase, 298.15 K, ±0.6 kcal/mol)

isomer: enthalpy above the lowest of these (kcal/mol)
O=S(=O)(NCS)c1cccc(S)c1: 0.0
O=S(=O)(c1cnsc1)[C@@H]1CCCS1: 3.6
CO[C@@H]1SC[C@@H](Oc2nccs2)S1: 11.9